**Bond lengths and angles of O=C[C@H](Br)/C=C/c1cccs1, computed (isolated molecules, atoms numbered as in the SMILES, hydrogens last)**

bond: length (Å)
- O1=C2: 1.203
- C2-C3: 1.511
- C3-Br4: 1.971
- C3-C5: 1.480
- C5=C6: 1.341
- C6-C7: 1.448
- C7:C8: 1.374
- C8:C9: 1.418
- C9:C10: 1.366
- C10:S11: 1.712
- S11:C7: 1.724
- C2-H12: 1.103
- C3-H13: 1.085
- C5-H14: 1.085
- C6-H15: 1.085
- C8-H16: 1.080
- C9-H17: 1.078
- C10-H18: 1.077

angle: value (degrees)
- O1-C2-C3: 122.8
- C2-C3-Br4: 104.4
- C2-C3-C5: 112.8
- Br4-C3-C5: 109.8
- C3-C5-C6: 122.3
- C5-C6-C7: 125.9
- C6-C7-C8: 126.2
- C6-C7-S11: 123.1
- C8-C7-S11: 110.7
- C7-C8-C9: 113.1
- C8-C9-C10: 112.2
- C9-C10-S11: 111.9
- C10-S11-C7: 92.1